## Electron affinities of radicals (calculated, isolated molecules, 298.15 K, ±2 kJ/mol)

radical: anion; electron affinity (kJ/mol)
[NH]CCCC(Cl)c1ccccc1: [NH-]CCCC(Cl)c1ccccc1; 126.5
[NH]c1ccc(CCC(Cl)OC(F)(F)F)cc1: [NH-]c1ccc(CCC(Cl)OC(F)(F)F)cc1; 182.1
[NH]c1ccc(C(Cl)CCc2ccncc2)cc1: [NH-]c1ccc(C(Cl)CCc2ccncc2)cc1; 210.2
O=C[C](Cl)CCOc1ccccc1: O=C[C-](Cl)CCOc1ccccc1; 229.0
O=C[C](Cl)CCc1ccc([N+](=O)[O-])cc1: O=C[C-](Cl)CCc1ccc([N+](=O)[O-])cc1; 237.1
O=C(O)[CH]CCC(O)Cl: O=C(O)[CH-]CCC(O)Cl; 240.7
[O]C(=O)CC(Cl)CCc1ccc(Cl)cc1: O=C([O-])CC(Cl)CCc1ccc(Cl)cc1; 387.7
[O]C(=O)CC(Cl)CCC(F)(F)F: O=C([O-])CC(Cl)CCC(F)(F)F; 389.9
[O]C(=O)CCCC(O)Cl: O=C([O-])CCCC(O)Cl; 411.3